Electron affinities of radicals (calculated, gas phase, 298.15 K, from a machine-learned potential, ±2 kJ/mol)

| radical | anion | electron affinity (kJ/mol) |
| --- | --- | --- |
| CN(C)c1cccc(O[CH]C(N)=O)c1 | CN(C)c1cccc(O[CH-]C(N)=O)c1 | 146 |
| CN(C)c1cccc(O[CH]C(=O)O)c1 | CN(C)c1cccc(O[CH-]C(=O)O)c1 | 174 |
| CN(C)c1cccc(O[CH]C=O)c1 | CN(C)c1cccc(O[CH-]C=O)c1 | 181 |
| CN(C)COc1cccc(C[O])c1 | CN(C)COc1cccc(C[O-])c1 | 214 |
| CN(C)c1cccc(OCC([NH])=O)c1 | CN(C)c1cccc(OCC([NH-])=O)c1 | 310 |
| CN(C)c1cccc(OCC([O])=O)c1 | CN(C)c1cccc(OCC(=O)[O-])c1 | 369 |